Reaction energies (calculated, isolated molecules, 298.15 K, ±0.8 kcal/mol)

reaction: type | heat of reaction (kcal/mol)
OB(O)c1c[nH]c2ccccc12 + ClCl (chlorine) → OB(O)c1c[nH]c2cc(Cl)ccc12 + Cl (hydrogen chloride): chlorination of the aromatic ring | -29.2
OB(O)c1c[nH]c2ccccc12 + O[N+](=O)[O-] (nitric acid) → O=[N+]([O-])c1ccc2[nH]cc(B(O)O)c2c1 + O (water): nitration of the aromatic ring with nitric acid | -32.0
OB(O)c1c[nH]c2ccccc12 + O[N+](=O)[O-] (nitric acid) → O=[N+]([O-])c1ccc2c(B(O)O)c[nH]c2c1 + O (water): nitration of the aromatic ring with nitric acid | -31.8
OB(O)c1c[nH]c2ccccc12 + ClCl (chlorine) → OB(O)c1c[nH]c2ccc(Cl)cc12 + Cl (hydrogen chloride): chlorination of the aromatic ring | -29.2